Enthalpies of isomers (computed, gas phase, 298.15 K)

C7H11N (±0.18 kcal/mol):

isomer: ΔH relative to the lowest isomer listed (kcal/mol)
C=CC/C=C/C(=C)N: 0.0
C=CC/C=C\C(=C)N: 2.0

C9H12N2O3S (±0.7 kcal/mol):

Oc1nc([C@@H](O)[C@@H]2C[C@H]3OCN[C@@H]23)cs1: 0.0
CS(=O)(=O)C[C@@H]1CCOc2cnncc21: 5.6

C10H14N2O2 (±0.6 kcal/mol):

NCN[C@@H](Cc1ccccc1)C(=O)O: 0.0
NCCOC(=O)c1cccc(CN)c1: 5.7
CN(C)COC(=O)Cc1ccncc1: 14.8
c1cc(OC[C@@H]2CCCOC2)cnn1: 51.2

C16H26N4O2 (±0.9 kcal/mol):

CN(c1cc(C(N)=O)c[nH]1)[C@@H]1CC[C@@H]2[C@H](CCN2CCO)C1: 0.0
C[C@@H]1CC[C@@H](NN)[C@H]([C@H](O)C(=O)Nc2ccccc2)[C@@H](N)C1: 5.6
CN[C@@](C)(c1ncccn1)[C@](CO)(C(C)=O)[C@@H]1CCC[C@H]1N: 13.9
CN(c1nc2c(o1)OCCCN2)[C@@H]1CC[C@H]2NCCC[C@@H]2C1: 16.5
O=C([C@@H](CCO)c1nn[nH]n1)[C@@]12CCCCC[C@@H]1CCCC2: 22.3

C7H10N2 (±0.4 kcal/mol):

CCc1cc(N)ccn1: 0.0
CC(C)c1ncccn1: 5.4
c1[nH]cc2c1CCNC2: 16.9
C=C(C)c1ccc(N)[nH]1: 17.3
Nc1ccc(C2CC2)[nH]1: 30.0
C=CCC/C(C#N)=N/C: 39.7

C11H14O3 (±0.6 kcal/mol):

Cc1ccc([C@@H](O)CCC(=O)O)cc1: 0.0
CC(=O)O[C@@H](O)Cc1ccc(C)cc1: 0.1
CC(=O)O[C@@H](O)CCc1ccccc1: 1.8
CC(=O)CCC(O)(O)c1ccccc1: 8.5
COC(=O)C[C@@H](O)c1ccc(C)cc1: 9.7
COC(=O)[C@@H](O)CCc1ccccc1: 12.0
OC(O)(CC1CC1)Oc1ccccc1: 34.3
C=CCC(O)(O)c1ccc(OC)cc1: 35.3
OC(O)(Cc1ccccc1)C[C@@H]1CO1: 36.6
OC(O)(CCc1ccccc1)[C@@H]1CO1: 38.6
OC(O)(COc1ccccc1)C1CC1: 41.2
COc1ccc(C[C@@H](O)[C@@H]2CO2)cc1: 56.1

C7H16Si2 (±0.19 kcal/mol):

C=C([SiH3])/C=C/[Si](C)(C)C: 0.0
C=C([SiH3])/C=C\[Si](C)(C)C: 3.7

C6H9NO4 (±0.2 kcal/mol):

N/C=C\C(=O)OCCC(=O)O: 0.0
N/C=C/C(=O)OCCC(=O)O: 3.9